# Electron affinities of radicals (computed, isolated molecules, 298.15 K, ±0.4 kcal/mol)

| radical | anion | electron affinity (kcal/mol) |
| --- | --- | --- |
| C=CCC([NH])CC | C=CCC([NH-])CC | 22.4 |